## Computed geometry (isolated molecules, Å, at the energy minimum)

### CCO[C@]12CSCC[C@H]1CCO[C@]1(CNC(F)F)CCS[C@H]12, C15H25F2NO2S2

47
CCO[C@]12CSCC[C@H]1CCO[C@]1(CNC(F)F)CCS[C@H]12 C15H25F2NO2S2
C -1.715 0.014 -0.408
F 0.325 1.470 4.113
H -3.417 -1.524 2.214
C 3.477 -0.346 -0.351
H -2.462 -0.358 -1.115
H -1.487 -0.294 -2.990
O 0.812 2.146 -0.074
C 1.402 0.871 0.162
H 3.760 -0.714 0.633
H -2.455 1.976 -0.746
H -0.106 -1.567 1.460
H -0.807 2.058 1.228
H -1.649 0.052 1.777
H -1.090 1.601 -1.772
H -2.254 -2.549 -3.696
H 0.735 0.347 -1.737
O -0.682 -1.761 -1.761
H -3.110 0.696 1.076
C -0.497 -0.946 -0.597
H 3.398 1.691 0.402
H 0.278 0.356 1.931
S -2.013 -2.848 0.770
H 1.857 -0.407 1.832
F 2.213 0.427 4.322
H 2.842 1.495 -1.268
H 4.353 -0.369 -0.994
H 2.064 2.421 4.309
C 1.315 0.519 1.642
C 2.858 1.036 -0.279
H 0.258 -2.768 0.236
S 2.191 -1.419 -1.066
C 1.668 1.548 3.798
C -3.080 -1.431 1.184
H -1.345 -1.765 -5.000
H -0.584 -3.023 -4.014
C -2.371 -0.103 0.975
H 1.654 2.500 2.044
H 0.189 -0.752 -3.349
C 0.845 -0.202 -0.802
C -0.447 -1.991 0.521
H -0.767 3.346 0.032
H -3.951 -1.490 0.532
C -1.275 -2.182 -3.996
C -0.785 -1.133 -3.026
C -1.476 1.488 -0.757
N 1.912 1.598 2.424
C -0.580 2.284 0.181

Rotational constants (GHz): 0.324, 0.199, 0.166

### CCO[C@]12CSCC[C@H]1CCO[C@@]1(CNC(F)F)CCS[C@@H]12, C15H25F2NO2S2

47
CCO[C@]12CSCC[C@H]1CCO[C@@]1(CNC(F)F)CCS[C@@H]12 C15H25F2NO2S2
S 0.933 2.444 2.900
C -2.004 2.921 -0.832
C -1.462 -2.849 -0.209
C 2.318 -0.925 1.016
H -3.090 -1.696 -1.059
H 3.202 2.836 2.442
H 3.492 1.442 0.425
H -1.464 -3.514 -1.072
H 3.396 -0.753 1.082
H -1.310 -3.452 0.686
H 2.062 2.458 0.267
H -1.905 0.703 -3.656
C 2.138 -2.115 0.084
H -2.667 3.751 -0.592
F -1.637 -1.215 -4.157
H -2.599 2.131 -1.290
H -0.253 -1.421 1.741
C -1.328 2.419 0.422
O -0.360 1.449 0.010
H -0.152 -2.211 -2.381
C -0.281 -1.877 -0.290
O 0.842 -2.690 0.051
H -0.973 1.071 2.703
C 2.560 1.971 2.284
H 2.775 -2.935 0.416
H -2.069 1.974 1.084
H -1.097 0.435 -1.545
N -1.157 -0.413 -2.100
C 0.069 0.937 2.416
C 0.178 0.508 0.941
H -1.262 3.270 -1.550
H 1.621 0.304 -0.580
H 2.467 -1.834 -0.922
C -0.106 -1.347 -1.718
C 2.484 1.612 0.811
S -2.374 -0.653 0.980
F -0.009 0.205 -4.021
C -0.557 -0.859 0.857
H 0.880 -0.903 -1.848
C -2.758 -2.068 -0.095
H -3.545 -2.654 0.372
H 1.991 -1.192 2.023
H 0.456 0.119 3.025
C 1.652 0.361 0.508
H 2.953 1.147 2.883
H -0.823 3.229 0.948
C -1.227 -0.123 -3.460

Rotational constants (GHz): 0.338, 0.195, 0.185

### CCO[C@]12NCC[C@H]1[C@@H]2CN, C8H16N2O

27
CCO[C@]12NCC[C@H]1[C@@H]2CN C8H16N2O
C -0.206 0.314 1.531
H -1.047 0.119 2.191
H 2.140 -1.117 -3.446
H 0.960 -1.486 3.214
H 0.865 0.527 -2.059
H -3.496 0.353 -0.531
H -2.448 1.852 1.065
C -0.354 -0.168 0.129
H 2.956 -0.834 -1.903
C -1.890 1.726 0.135
H 1.169 0.897 3.061
H -2.287 0.744 -1.751
H 1.893 0.670 1.481
H -1.946 2.664 -0.416
H 0.365 1.968 0.155
H -2.100 -1.172 0.404
C -0.456 1.311 0.406
C 0.826 -0.548 -1.852
C 1.159 0.262 2.175
N 1.609 -1.073 2.556
O 0.764 -0.749 -0.445
H 2.015 -2.309 -2.147
C -2.436 0.545 -0.688
C 2.061 -1.244 -2.367
N -1.641 -0.636 -0.318
H 1.604 -1.661 1.732
H -0.079 -0.953 -2.311

Rotational constants (GHz): 1.157, 1.061, 0.653

### CCO[C@]12NCC[C@@H]1CCC[C@H]2C, C11H21NO

34
CCO[C@]12NCC[C@@H]1CCC[C@H]2C C11H21NO
C -1.232 -2.381 -0.591
H 0.019 -1.368 3.231
C -0.707 0.294 2.045
H 3.935 1.336 -1.467
H 1.485 -1.316 1.279
C -1.369 1.775 -1.407
O 0.958 0.703 -0.159
H -2.061 -2.194 0.091
H -0.657 2.508 -1.793
C 3.045 1.542 -0.873
H -1.585 -2.180 -1.600
H -2.154 -0.086 0.524
H -0.975 -3.438 -0.514
N -0.910 0.387 -1.622
H -2.319 1.925 -1.918
H 3.341 1.664 0.167
C 2.050 0.411 -1.002
C -0.012 -1.529 -0.260
H 2.603 2.476 -1.215
H -1.375 -1.741 2.243
H -2.487 2.279 0.420
H 0.622 -2.846 1.326
C -0.265 -0.029 -0.408
H -0.329 0.288 -2.442
C -1.505 1.913 0.127
H 1.727 0.315 -2.045
H 0.208 0.872 2.176
H -0.754 2.597 0.516
C -1.239 0.498 0.640
H -1.431 0.645 2.783
C -0.426 -1.198 2.250
C 0.499 -1.772 1.171
H 2.517 -0.537 -0.715
H 0.778 -1.817 -0.959

Rotational constants (GHz): 0.951, 0.757, 0.645

### CCO[C@]12O[C@H](O)NC[C@H]1[C@@H](C(F)F)[C@@H]1CCC[C@H]12, C13H21F2NO3

40
CCO[C@]12O[C@H](O)NC[C@H]1[C@@H](C(F)F)[C@@H]1CCC[C@H]12 C13H21F2NO3
H 1.905 -1.496 -2.921
C 0.185 -1.036 1.478
O 1.259 1.028 -2.876
H 2.789 0.330 -1.791
C 0.250 0.353 3.422
H -1.458 4.513 -1.477
C 0.210 1.242 2.140
H -0.943 3.384 -2.731
H -0.355 2.158 2.297
O -0.954 1.244 -1.152
F 0.687 -3.821 1.426
H 1.231 0.409 3.890
C -0.062 -1.103 2.974
H -2.513 3.174 -1.945
H -0.470 -0.935 -2.943
C -0.184 0.334 -0.397
H 0.217 2.856 -0.599
H -1.345 2.724 0.230
N 1.450 -1.218 -2.062
H 1.217 1.516 1.829
H -1.109 -1.349 3.166
O 1.197 0.571 -0.599
H -1.702 -1.023 -0.984
C 0.490 -3.195 0.231
C 0.018 -1.492 -2.135
H -1.494 0.261 1.251
C -0.837 2.605 -0.729
H 1.460 -2.960 -0.200
H 0.320 1.188 -2.717
H -1.355 -2.384 0.786
F -0.126 -4.107 -0.580
H 0.552 -1.839 3.486
C 1.714 0.184 -1.848
C -0.393 -1.996 0.442
H -0.473 0.696 4.161
C -0.408 0.313 1.105
H 1.264 -0.959 1.308
C -1.478 3.470 -1.787
C -0.628 -1.092 -0.816
H -0.131 -2.550 -2.334

Rotational constants (GHz): 0.518, 0.338, 0.242

### CCO[C@]12O[C@H](O)NC[C@@H]1[C@@H](C(F)F)[C@H]1CCC[C@@H]12, C13H21F2NO3

40
CCO[C@]12O[C@H](O)NC[C@@H]1[C@@H](C(F)F)[C@H]1CCC[C@@H]12 C13H21F2NO3
C -0.586 0.094 0.316
C 0.011 1.717 1.970
H -0.637 2.700 -1.628
H -0.941 0.257 -1.761
C -2.548 -0.694 1.406
N -1.585 -1.432 2.190
H 0.823 2.480 -0.659
C 0.205 2.038 -1.442
H -0.765 1.524 2.714
H 0.409 -2.038 1.988
H 1.063 3.129 3.196
H 1.721 -1.894 -0.155
H 1.580 -2.695 -2.488
H 0.481 2.007 -3.616
O 0.337 0.505 1.303
H -0.746 -3.180 1.278
H 1.661 1.470 3.317
C -0.399 -1.413 0.097
H 1.929 2.450 -2.738
H -3.014 0.340 2.916
O -1.911 0.360 0.692
H 2.037 2.439 1.890
C -0.191 0.626 -1.053
C 1.271 2.221 2.633
C 0.875 -1.563 -0.761
C 1.490 0.291 -2.703
C 1.062 1.792 -2.721
H -3.110 -1.299 0.686
H 1.843 0.326 -0.609
H -1.242 -1.707 -0.531
F -0.360 -2.303 -2.642
H 2.548 0.166 -2.930
H -2.099 -2.079 2.770
H -0.385 2.449 1.263
C 1.117 -0.129 -1.286
F 0.452 -3.815 -1.291
H 0.917 -0.272 -3.440
C -0.523 -2.122 1.429
C 0.708 -2.594 -1.843
O -3.499 -0.151 2.244

Rotational constants (GHz): 0.463, 0.351, 0.253